Bond strengths (calculated, gas phase, 298.15 K, machine-learned potential, ±1.9 kJ/mol):

NCSCBr:

{"bond": "C-N", "radicals_formed": "[NH2] + [CH2]SCBr", "bond_dissociation_enthalpy_kj_per_mol": 339.4}
{"bond": "C-S", "radicals_formed": "[CH2]N + [S]CBr", "bond_dissociation_enthalpy_kj_per_mol": 292.9}
{"bond": "C-S", "radicals_formed": "NC[S] + [CH2]Br", "bond_dissociation_enthalpy_kj_per_mol": 305.8}
{"bond": "C-Br", "radicals_formed": "[CH2]SCN + [Br]", "bond_dissociation_enthalpy_kj_per_mol": 261.1}
{"bond": "N-H", "radicals_formed": "[NH]CSCBr + [H]", "bond_dissociation_enthalpy_kj_per_mol": 423.4}
{"bond": "C-H", "radicals_formed": "N[CH]SCBr + [H]", "bond_dissociation_enthalpy_kj_per_mol": 375.5}
{"bond": "C-H", "radicals_formed": "NCS[CH]Br + [H]", "bond_dissociation_enthalpy_kj_per_mol": 388.8}

C=Cc1nc(F)c[nH]1:

{"bond": "C-C", "radicals_formed": "[CH]=C + Fc1c[nH][c]n1", "bond_dissociation_enthalpy_kj_per_mol": 517.2}
{"bond": "C-F", "radicals_formed": "C=Cc1n[c]c[nH]1 + [F]", "bond_dissociation_enthalpy_kj_per_mol": 542.2}
{"bond": "C-H", "radicals_formed": "[CH]=Cc1nc(F)c[nH]1 + [H]", "bond_dissociation_enthalpy_kj_per_mol": 473.0}
{"bond": "C-H", "radicals_formed": "C=[C]c1nc(F)c[nH]1 + [H]", "bond_dissociation_enthalpy_kj_per_mol": 444.6}
{"bond": "C-H", "radicals_formed": "C=Cc1nc(F)[c][nH]1 + [H]", "bond_dissociation_enthalpy_kj_per_mol": 512.1}
{"bond": "N-H", "radicals_formed": "C=CC1=NC(F)=C[N]1 + [H]", "bond_dissociation_enthalpy_kj_per_mol": 356.7}

OCc1cnccn1:

{"bond": "C-O", "radicals_formed": "[OH] + [CH2]c1cnccn1", "bond_dissociation_enthalpy_kj_per_mol": 348.9}
{"bond": "C-C", "radicals_formed": "[CH2]O + [c]1cnccn1", "bond_dissociation_enthalpy_kj_per_mol": 406.3}
{"bond": "O-H", "radicals_formed": "[O]Cc1cnccn1 + [H]", "bond_dissociation_enthalpy_kj_per_mol": 445.5}
{"bond": "C-H", "radicals_formed": "O[CH]c1cnccn1 + [H]", "bond_dissociation_enthalpy_kj_per_mol": 329.6}
{"bond": "C-H", "radicals_formed": "OCc1[c]nccn1 + [H]", "bond_dissociation_enthalpy_kj_per_mol": 447.6}
{"bond": "C-H", "radicals_formed": "OCc1cn[c]cn1 + [H]", "bond_dissociation_enthalpy_kj_per_mol": 454.9}
{"bond": "C-H", "radicals_formed": "OCc1cnc[c]n1 + [H]", "bond_dissociation_enthalpy_kj_per_mol": 454.6}

COCNC(=O)C(N)N:

{"bond": "C-O", "radicals_formed": "[CH3] + NC(N)C(=O)NC[O]", "bond_dissociation_enthalpy_kj_per_mol": 354.0}
{"bond": "C-O", "radicals_formed": "C[O] + [CH2]NC(=O)C(N)N", "bond_dissociation_enthalpy_kj_per_mol": 343.5}
{"bond": "C-N", "radicals_formed": "[CH2]OC + [NH]C(=O)C(N)N", "bond_dissociation_enthalpy_kj_per_mol": 417.3}
{"bond": "C-N", "radicals_formed": "COC[NH] + NC(N)[C]=O", "bond_dissociation_enthalpy_kj_per_mol": 420.4}
{"bond": "C-C", "radicals_formed": "COCN[C]=O + N[CH]N", "bond_dissociation_enthalpy_kj_per_mol": 348.9}
{"bond": "C-N", "radicals_formed": "COCNC(=O)[CH]N + [NH2]", "bond_dissociation_enthalpy_kj_per_mol": 337.1}
{"bond": "C-H", "radicals_formed": "[CH2]OCNC(=O)C(N)N + [H]", "bond_dissociation_enthalpy_kj_per_mol": 405.1}
{"bond": "C-H", "radicals_formed": "CO[CH]NC(=O)C(N)N + [H]", "bond_dissociation_enthalpy_kj_per_mol": 401.1}
{"bond": "N-H", "radicals_formed": "COC[N]C(=O)C(N)N + [H]", "bond_dissociation_enthalpy_kj_per_mol": 467.5}
{"bond": "C-H", "radicals_formed": "COCNC(=O)[C](N)N + [H]", "bond_dissociation_enthalpy_kj_per_mol": 341.7}
{"bond": "N-H", "radicals_formed": "COCNC(=O)C([NH])N + [H]", "bond_dissociation_enthalpy_kj_per_mol": 421.8}

c1nn[nH]c1C1CO1:

{"bond": "C-C", "radicals_formed": "[c]1cnn[nH]1 + [CH]1CO1", "bond_dissociation_enthalpy_kj_per_mol": 493.7}
{"bond": "C-H", "radicals_formed": "[c]1nn[nH]c1C1CO1 + [H]", "bond_dissociation_enthalpy_kj_per_mol": 501.4}
{"bond": "N-H", "radicals_formed": "C1=C(C2CO2)[N]N=N1 + [H]", "bond_dissociation_enthalpy_kj_per_mol": 439.3}
{"bond": "C-H", "radicals_formed": "c1nn[nH]c1[C]1CO1 + [H]", "bond_dissociation_enthalpy_kj_per_mol": 414.7}
{"bond": "C-H", "radicals_formed": "[CH]1OC1c1cnn[nH]1 + [H]", "bond_dissociation_enthalpy_kj_per_mol": 437.4}

C=C=CCC(F)F:

{"bond": "C-C", "radicals_formed": "[CH]=C=C + [CH2]C(F)F", "bond_dissociation_enthalpy_kj_per_mol": 342.2}
{"bond": "C-C", "radicals_formed": "[CH2]C=C=C + F[CH]F", "bond_dissociation_enthalpy_kj_per_mol": 347.1}
{"bond": "C-F", "radicals_formed": "C=C=CC[CH]F + [F]", "bond_dissociation_enthalpy_kj_per_mol": 509.1}
{"bond": "C-H", "radicals_formed": "[CH]=C=CCC(F)F + [H]", "bond_dissociation_enthalpy_kj_per_mol": 378.1}
{"bond": "C-H", "radicals_formed": "C=C=[C]CC(F)F + [H]", "bond_dissociation_enthalpy_kj_per_mol": 374.2}
{"bond": "C-H", "radicals_formed": "C=C=C[CH]C(F)F + [H]", "bond_dissociation_enthalpy_kj_per_mol": 374.9}
{"bond": "C-H", "radicals_formed": "C=C=CC[C](F)F + [H]", "bond_dissociation_enthalpy_kj_per_mol": 425.8}

C=CCC(C)C(F)(F)F:

{"bond": "C-C", "radicals_formed": "[CH]=C + [CH2]C(C)C(F)(F)F", "bond_dissociation_enthalpy_kj_per_mol": 423.8}
{"bond": "C-C", "radicals_formed": "[CH2]C=C + C[CH]C(F)(F)F", "bond_dissociation_enthalpy_kj_per_mol": 317.1}
{"bond": "C-C", "radicals_formed": "C=CC[CH]C(F)(F)F + [CH3]", "bond_dissociation_enthalpy_kj_per_mol": 384.6}
{"bond": "C-C", "radicals_formed": "C=CC[CH]C + F[C](F)F", "bond_dissociation_enthalpy_kj_per_mol": 420.6}
{"bond": "C-F", "radicals_formed": "C=CCC(C)[C](F)F + [F]", "bond_dissociation_enthalpy_kj_per_mol": 534.7}
{"bond": "C-H", "radicals_formed": "[CH]=CCC(C)C(F)(F)F + [H]", "bond_dissociation_enthalpy_kj_per_mol": 466.0}
{"bond": "C-H", "radicals_formed": "C=[C]CC(C)C(F)(F)F + [H]", "bond_dissociation_enthalpy_kj_per_mol": 452.3}
{"bond": "C-H", "radicals_formed": "C=C[CH]C(C)C(F)(F)F + [H]", "bond_dissociation_enthalpy_kj_per_mol": 359.6}
{"bond": "C-H", "radicals_formed": "C=CC[C](C)C(F)(F)F + [H]", "bond_dissociation_enthalpy_kj_per_mol": 416.6}
{"bond": "C-H", "radicals_formed": "[CH2]C(CC=C)C(F)(F)F + [H]", "bond_dissociation_enthalpy_kj_per_mol": 429.4}

COC=CCNC(C)=O:

{"bond": "C-O", "radicals_formed": "[CH3] + CC(=O)NCC=C[O]", "bond_dissociation_enthalpy_kj_per_mol": 253.6}
{"bond": "C-O", "radicals_formed": "C[O] + [CH]=CCNC(C)=O", "bond_dissociation_enthalpy_kj_per_mol": 421.8}
{"bond": "C-C", "radicals_formed": "[CH]=COC + [CH2]NC(C)=O", "bond_dissociation_enthalpy_kj_per_mol": 398.5}
{"bond": "C-N", "radicals_formed": "[CH2]C=COC + CC([NH])=O", "bond_dissociation_enthalpy_kj_per_mol": 337.1}
{"bond": "C-N", "radicals_formed": "COC=CC[NH] + C[C]=O", "bond_dissociation_enthalpy_kj_per_mol": 406.4}
{"bond": "C-C", "radicals_formed": "COC=CCN[C]=O + [CH3]", "bond_dissociation_enthalpy_kj_per_mol": 367.4}
{"bond": "C-H", "radicals_formed": "[CH2]OC=CCNC(C)=O + [H]", "bond_dissociation_enthalpy_kj_per_mol": 411.8}
{"bond": "C-H", "radicals_formed": "CO[C]=CCNC(C)=O + [H]", "bond_dissociation_enthalpy_kj_per_mol": 453.8}
{"bond": "C-H", "radicals_formed": "COC=[C]CNC(C)=O + [H]", "bond_dissociation_enthalpy_kj_per_mol": 464.2}
{"bond": "C-H", "radicals_formed": "COC=C[CH]NC(C)=O + [H]", "bond_dissociation_enthalpy_kj_per_mol": 342.3}
{"bond": "N-H", "radicals_formed": "COC=CC[N]C(C)=O + [H]", "bond_dissociation_enthalpy_kj_per_mol": 451.1}
{"bond": "C-H", "radicals_formed": "[CH2]C(=O)NCC=COC + [H]", "bond_dissociation_enthalpy_kj_per_mol": 411.8}